# Conformers, calculated (gas phase, atoms numbered as in the SMILES, hydrogens last, machine-learned potential, ±0.1 kcal/mol)

## FC(F)[C@@H]1CC[C@@H]1Cc1ccccc1Br

{"conformer": "1", "shape": "F1-C2-C4-C5 51°; C6-C7-C8-C9 65°; C7-C8-C9-C10 -96°", "relative_energy_kcal_per_mol": 0.00}
{"conformer": "2", "shape": "F1-C2-C4-C5 -70°; C6-C7-C8-C9 70°; C7-C8-C9-C10 -96°", "relative_energy_kcal_per_mol": 0.01}
{"conformer": "3", "shape": "F1-C2-C4-C5 -67°; C6-C7-C8-C9 -176°; C7-C8-C9-C10 107°", "relative_energy_kcal_per_mol": 0.34}
{"conformer": "4", "shape": "F1-C2-C4-C5 -71°; C6-C7-C8-C9 70°; C7-C8-C9-C10 73°", "relative_energy_kcal_per_mol": 0.40}
{"conformer": "5", "shape": "F1-C2-C4-C5 174°; C6-C7-C8-C9 165°; C7-C8-C9-C10 102°", "relative_energy_kcal_per_mol": 0.57}

## FC(F)[C@@H]1CC[C@H]1Cc1ccccc1Br

{"conformer": "1", "shape": "F1-C2-C4-C5 -67°; C6-C7-C8-C9 165°; C7-C8-C9-C10 -98°", "relative_energy_kcal_per_mol": 0.00}
{"conformer": "2", "shape": "F1-C2-C4-C5 172°; C6-C7-C8-C9 -69°; C7-C8-C9-C10 96°", "relative_energy_kcal_per_mol": 0.57}
{"conformer": "3", "shape": "F1-C2-C4-C5 178°; C6-C7-C8-C9 179°; C7-C8-C9-C10 -101°", "relative_energy_kcal_per_mol": 1.20}
{"conformer": "4", "shape": "F1-C2-C4-C5 -66°; C6-C7-C8-C9 51°; C7-C8-C9-C10 89°", "relative_energy_kcal_per_mol": 1.66}
{"conformer": "5", "shape": "F1-C2-C4-C5 -66°; C6-C7-C8-C9 -70°; C7-C8-C9-C10 -76°", "relative_energy_kcal_per_mol": 1.72}

## FC(F)[C@@H]1CC[C@@]2(C(F)F)SCC[C@@H]12

{"conformer": "1", "shape": "F1-C2-C4-C5 59°; C6-C7-C8-F9 60°", "relative_energy_kcal_per_mol": 0.00}
{"conformer": "2", "shape": "F1-C2-C4-C5 -180°; C6-C7-C8-F9 -53°", "relative_energy_kcal_per_mol": 0.21}
{"conformer": "3", "shape": "F1-C2-C4-C5 179°; C6-C7-C8-F9 -171°", "relative_energy_kcal_per_mol": 0.98}
{"conformer": "4", "shape": "F1-C2-C4-C5 57°; C6-C7-C8-F9 -52°", "relative_energy_kcal_per_mol": 1.19}
{"conformer": "5", "shape": "F1-C2-C4-C5 -61°; C6-C7-C8-F9 71°", "relative_energy_kcal_per_mol": 2.03}

## FC(F)[C@@H]1CC[C@]2(C(F)F)SCC[C@H]12

{"conformer": "1", "shape": "F1-C2-C4-C5 178°; C6-C7-C8-F9 -55°", "relative_energy_kcal_per_mol": 0.00}
{"conformer": "2", "shape": "F1-C2-C4-C5 54°; C6-C7-C8-F9 62°", "relative_energy_kcal_per_mol": 0.69}
{"conformer": "3", "shape": "F1-C2-C4-C5 -58°; C6-C7-C8-F9 58°", "relative_energy_kcal_per_mol": 1.07}
{"conformer": "4", "shape": "F1-C2-C4-C5 -175°; C6-C7-C8-F9 168°", "relative_energy_kcal_per_mol": 2.37}

## FC(F)[C@@H]1CC[C@@]2(Cl)SCC[C@@H]2C1

{"conformer": "1", "shape": "F1-C2-C4-C5 -60°; C2 on C4 equatorial; Cl8 on C7 axial; S9 on C7 equatorial; C11 on C12 equatorial", "relative_energy_kcal_per_mol": 0.00}
{"conformer": "2", "shape": "F1-C2-C4-C5 -59°; C2 on C4 equatorial; Cl8 on C7 axial; S9 on C7 equatorial; C11 on C12 equatorial", "relative_energy_kcal_per_mol": 0.70}
{"conformer": "3", "shape": "F1-C2-C4-C5 -57°", "relative_energy_kcal_per_mol": 7.39}

## FC(F)[C@@H]1CC[C@@]2(Cl)SCC[C@H]2C1

{"conformer": "1", "shape": "F1-C2-C4-C5 -177°; C2 on C4 axial; Cl8 on C7 equatorial; S9 on C7 axial; C11 on C12 equatorial", "relative_energy_kcal_per_mol": 0.00}
{"conformer": "2", "shape": "F1-C2-C4-C5 -61°; C2 on C4 equatorial; Cl8 on C7 axial; S9 on C7 equatorial; C11 on C12 axial", "relative_energy_kcal_per_mol": 0.44}
{"conformer": "3", "shape": "F1-C2-C4-C5 68°; C2 on C4 axial; Cl8 on C7 equatorial; S9 on C7 axial; C11 on C12 equatorial", "relative_energy_kcal_per_mol": 0.66}
{"conformer": "4", "shape": "F1-C2-C4-C5 -171°", "relative_energy_kcal_per_mol": 3.37}
{"conformer": "5", "shape": "F1-C2-C4-C5 -180°", "relative_energy_kcal_per_mol": 3.71}